Molecules in contact (computed, gas phase, best geometry found, against the relaxed molecules far apart, ±0.004 eV)

pair: energy gained on contact (eV), closest contact
CC(C)CO with methyl formate (COC=O): 0.287, H···O 1.93 Å
N#CC/C=C/O with thiophene (c1ccsc1): 0.207, H···S 2.91 Å

23
CC(C)CO and COC=O, energy gained on contact 0.287 eV
C -1.7165 1.4038 -0.7366
C -1.2424 1.0161 0.6563
C -2.1293 1.6295 1.7314
C -1.2053 -0.4967 0.8203
O -0.3250 -1.1356 -0.0866
H -1.1032 0.9334 -1.5025
H -2.7490 1.0809 -0.8872
H -1.6796 2.4841 -0.8761
H -0.2197 1.3831 0.7945
H -3.1511 1.2547 1.6443
H -1.7680 1.3911 2.7319
H -2.1655 2.7142 1.6350
H -0.9391 -0.7464 1.8531
H -2.1973 -0.9096 0.6263
H 0.5668 -0.8190 0.1009
C 2.2874 -2.0876 -1.6754
O 3.5173 -1.4286 -1.3173
C 3.4192 -0.5475 -0.3349
O 2.4125 -0.2632 0.2643
H 1.8893 -2.6302 -0.8231
H 1.5536 -1.3595 -2.0084
H 2.5502 -2.7664 -2.4768
H 4.3948 -0.1005 -0.1335

20
N#CC/C=C/O and c1ccsc1, energy gained on contact 0.207 eV
N -2.6638 -0.7654 1.8163
C -2.3736 -0.5822 0.7122
C -1.9903 -0.3367 -0.6827
C -1.5028 1.0673 -0.8951
C -0.2449 1.3092 -1.2597
O 0.3081 2.5293 -1.4723
H -1.2027 -1.0454 -0.9392
H -2.8544 -0.5598 -1.3097
H -2.1987 1.8792 -0.7211
H 0.4743 0.5169 -1.4180
H -0.3522 3.2079 -1.3085
C 1.3948 -0.1124 1.5144
C 0.9007 -1.4022 1.1733
C 1.5744 -1.9542 0.1200
S 2.8108 -0.9158 -0.4519
C 2.4336 0.2758 0.7171
H 0.9928 0.4956 2.3094
H 0.0855 -1.8885 1.6867
H 1.4233 -2.9184 -0.3353
H 2.9852 1.1998 0.7441